A relaxed molecule, calculated positions (Å). Atoms in no particular order

| atom | x (Å) | y (Å) | z (Å) |
| --- | --- | --- | --- |
| C1 | -2.197 | -2.553 | -0.021 |
| C2 | -0.813 | -2.470 | -2.099 |
| C3 | -1.086 | 1.870 | 1.259 |
| H4 | 2.441 | 2.288 | 0.387 |
| O5 | 0.179 | -0.059 | -0.528 |
| O6 | -2.197 | -1.244 | 0.259 |
| H7 | -0.315 | 0.003 | 1.963 |
| H8 | -1.481 | -2.861 | -2.856 |
| H9 | 1.762 | 0.945 | 3.016 |
| H10 | 0.407 | 2.041 | -1.890 |
| C11 | 0.083 | 0.965 | 1.627 |
| H12 | -1.371 | -0.825 | -0.055 |
| H13 | 1.721 | 3.330 | -1.683 |
| C14 | 1.229 | 2.443 | -1.312 |
| C15 | 1.617 | 1.866 | -0.177 |
| C16 | -0.950 | -3.067 | -0.729 |
| H17 | 1.660 | -0.178 | -1.967 |
| H18 | 0.010 | -1.098 | -3.437 |
| C19 | 0.022 | -1.481 | -2.426 |
| H20 | -0.730 | 2.855 | 0.960 |
| H21 | 0.285 | 1.664 | 3.655 |
| C22 | 0.901 | 1.566 | 2.763 |
| H23 | -1.679 | 1.458 | 0.445 |
| C24 | 0.954 | -0.828 | -1.452 |
| H25 | -0.082 | -2.821 | -0.114 |
| C26 | 0.977 | 0.645 | 0.423 |
| H27 | 1.772 | -0.030 | 0.769 |
| H28 | 1.263 | 2.561 | 2.502 |
| H29 | 1.529 | -1.574 | -0.892 |
| H30 | -1.045 | -4.148 | -0.786 |
| H31 | -1.742 | 1.991 | 2.121 |
| O32 | -3.123 | -3.256 | 0.274 |

SMILES: C=C[C@H](OC/C=C\CC(=O)O)C(C)C